Calculated enthalpies of isomers of C13H9NO3 (isolated molecules, 298.15 K, machine-learned potential, ±3 kJ/mol):

| isomer | relative enthalpy (kJ/mol) |
| --- | --- |
| CC(=O)Oc1cc(-c2ccccc2)c(C#N)o1 | 0 |
| C#CCC(=O)OC(=O)Cc1ccc(C#N)cc1 | 88 |
| O=Cc1ccc(-c2ccc([N+](=O)[O-])cc2)cc1 | 190 |
| O=Cc1cccc(-c2ccc([N+](=O)[O-])cc2)c1 | 191 |
| O=Cc1cccc([N+](=O)[O-])c1-c1ccccc1 | 220 |
| C#CCc1ccc(-c2ccc([N+](=O)[O-])cc2)o1 | 396 |
| C#Cc1cc(Cc2ccccc2)c([N+](=O)[O-])o1 | 436 |
| C#C/C(=C\C=C)C(=O)c1ccc([N+](=O)[O-])cc1 | 454 |
| O=[N+]([O-])c1ccc(C2=C[C@@H]2c2ccco2)cc1 | 469 |